Conformers (computed, isolated molecules, atoms numbered as in the SMILES, hydrogens last, machine-learned potential, ±0.004 eV):

**S=C(CS)[C@@H]1CO1**

conformer	shape	energy above the lowest (eV)
1	S1-C2-C3-S4 86°; C2-C3-S4-H10 -59°; S1-C2-C5-C6 -139°	0.000
2	S1-C2-C3-S4 -100°; C2-C3-S4-H10 -72°; S1-C2-C5-C6 -123°	0.007
3	S1-C2-C3-S4 -98°; C2-C3-S4-H10 69°; S1-C2-C5-C6 -120°	0.017
4	S1-C2-C3-S4 108°; C2-C3-S4-H10 83°; S1-C2-C5-C6 -110°	0.058

13
S=C(CS)[C@@H]1CO1 conformer 1, 0.000 eV
S -0.0228 -1.7338 -1.8512
C -0.2565 -0.7103 -0.6126
C -0.1161 -1.1469 0.8170
S 1.6106 -1.0229 1.3753
C -0.6128 0.7055 -0.8755
C -0.0247 1.8018 -0.0893
O -1.3646 1.3824 0.1387
H -0.6876 -0.4930 1.4740
H -0.4576 -2.1708 0.9278
H 2.1007 -1.8588 0.4517
H -0.9269 0.9113 -1.8901
H 0.6777 1.5677 0.6992
H 0.0805 2.7678 -0.5651

13
S=C(CS)[C@@H]1CO1 conformer 2, 0.007 eV
S 1.0948 2.1666 -1.0962
C 0.5460 0.8387 -0.3447
C 1.0222 0.4001 1.0060
S 2.2547 -0.9301 0.8363
C -0.4845 -0.0084 -0.9972
C -1.7544 -0.2728 -0.3037
O -0.7584 -1.2829 -0.4047
H 0.2056 0.0394 1.6281
H 1.5312 1.2212 1.5015
H 1.3799 -1.8691 0.4595
H -0.4870 0.0072 -2.0787
H -2.6433 -0.4365 -0.8977
H -1.9066 0.1265 0.6916

13
S=C(CS)[C@@H]1CO1 conformer 3, 0.017 eV
S 0.4531 -2.3092 -0.7775
C 0.1719 -0.8253 -0.1828
C 0.7270 -0.3539 1.1230
S -0.5545 -0.5590 2.3990
C -0.6797 0.1345 -0.9300
C -0.1030 1.4186 -1.3574
O -1.0212 1.3547 -0.2741
H 1.6182 -0.9099 1.3929
H 0.9325 0.7152 1.1069
H -0.5234 -1.8970 2.3802
H -1.4615 -0.3035 -1.5354
H 0.9184 1.6548 -1.0839
H -0.4779 1.8800 -2.2610

13
S=C(CS)[C@@H]1CO1 conformer 4, 0.058 eV
S -1.1176 2.4224 -0.1870
C -0.1827 1.1062 -0.0322
C 0.6614 0.8495 1.1811
S 0.0259 -0.4970 2.2325
C -0.1020 0.1289 -1.1525
C -0.6886 -1.2134 -1.0580
O 0.7250 -1.0217 -0.9669
H 0.6665 1.7379 1.8053
H 1.6780 0.5976 0.8870
H 0.5765 -1.4926 1.5302
H -0.0428 0.5801 -2.1353
H -1.1748 -1.5048 -0.1371
H -1.0249 -1.6931 -1.9672

**C=C[C@@H]1[C@@H](NC(=O)[C@H]2CCCN2)CN(C)[C@H](C(C)=O)[C@]1(S)Cl**

conformer	shape	energy above the lowest (eV)
1	C1-C2-C3-C4 -122°; C3-C4-N5-C6 -158°; C4-N5-C6-O7 -6°; N5-C6-C8-C9 -136°; N14-C16-C17-C18 -46°; C2 on C3 equatorial; N5 on C4 equatorial; C15 on N14 equatorial; C17 on C16 equatorial; S21 on C20 equatorial; Cl22 on C20 axial; hydrogen bond N5-H···N12 2.11 Å	0.000
2	C1-C2-C3-C4 -114°; C3-C4-N5-C6 -161°; C4-N5-C6-O7 -6°; N5-C6-C8-C9 -135°; N14-C16-C17-C18 50°; C2 on C3 equatorial; N5 on C4 equatorial; C15 on N14 axial; C17 on C16 equatorial; S21 on C20 equatorial; Cl22 on C20 axial; hydrogen bond N5-H···N12 2.11 Å	0.058
3	C1-C2-C3-C4 -113°; C3-C4-N5-C6 57°; C4-N5-C6-O7 4°; N5-C6-C8-C9 77°; N14-C16-C17-C18 51°; C2 on C3 equatorial; N5 on C4 equatorial; C15 on N14 axial; C17 on C16 equatorial; S21 on C20 equatorial; Cl22 on C20 axial; hydrogen bond N12-H···O7 2.22 Å	0.197
4	C1-C2-C3-C4 21°; C3-C4-N5-C6 53°; C4-N5-C6-O7 6°; N5-C6-C8-C9 -126°; N14-C16-C17-C18 126°; C2 on C3 equatorial; N5 on C4 equatorial; C15 on N14 equatorial; C17 on C16 equatorial; S21 on C20 equatorial; Cl22 on C20 axial; hydrogen bond N5-H···N12 2.08 Å	0.268
5	C1-C2-C3-C4 -119°; C3-C4-N5-C6 -101°; C4-N5-C6-O7 -10°; N5-C6-C8-C9 -162°; N14-C16-C17-C18 161°	0.329

**C=C[C@@H]1[C@H](NC(=O)[C@@H]2CCCN2)CN(C)[C@H](C(C)=O)[C@@]1(S)Cl**

conformer	shape	energy above the lowest (eV)
1	C1-C2-C3-C4 -116°; C3-C4-N5-C6 136°; C4-N5-C6-O7 -1°; N5-C6-C8-C9 113°; N14-C16-C17-C18 72°; C2 on C3 equatorial; N5 on C4 axial; C15 on N14 axial; C17 on C16 equatorial; S21 on C20 axial; Cl22 on C20 equatorial; hydrogen bond N5-H···N12 2.10 Å	0.000
2	C1-C2-C3-C4 -136°; C3-C4-N5-C6 104°; C4-N5-C6-O7 -3°; N5-C6-C8-C9 140°; N14-C16-C17-C18 125°; C2 on C3 equatorial; N5 on C4 axial; C15 on N14 equatorial; C17 on C16 equatorial; S21 on C20 axial; Cl22 on C20 equatorial	0.097
3	C1-C2-C3-C4 -14°; C3-C4-N5-C6 153°; C4-N5-C6-O7 1°; N5-C6-C8-C9 -71°; N14-C16-C17-C18 69°; C2 on C3 equatorial; N5 on C4 axial; C15 on N14 axial; C17 on C16 equatorial; S21 on C20 axial; Cl22 on C20 equatorial; hydrogen bond N12-H···O7 2.20 Å	0.102
4	C1-C2-C3-C4 -112°; C3-C4-N5-C6 157°; C4-N5-C6-O7 -2°; N5-C6-C8-C9 -82°; N14-C16-C17-C18 83°; C2 on C3 axial; N5 on C4 equatorial; C15 on N14 axial; C17 on C16 axial; S21 on C20 equatorial; Cl22 on C20 axial; hydrogen bond N12-H···O7 2.22 Å	0.103
5	C1-C2-C3-C4 -128°; C3-C4-N5-C6 103°; C4-N5-C6-O7 -6°; N5-C6-C8-C9 142°; N14-C16-C17-C18 -44°; C2 on C3 equatorial; N5 on C4 axial; C15 on N14 equatorial; C17 on C16 equatorial; S21 on C20 axial; Cl22 on C20 equatorial	0.133

**COC(=O)CC(=O)NCN**

conformer	shape	energy above the lowest (eV)
1	C1-O2-C3-O4 1°; O2-C3-C5-C6 -152°; C3-C5-C6-O7 163°; C5-C6-N8-C9 -178°; C6-N8-C9-N10 69°; hydrogen bond N8-H···O4 1.97 Å	0.000
2	C1-O2-C3-O4 -1°; O2-C3-C5-C6 164°; C3-C5-C6-O7 -170°; C5-C6-N8-C9 178°; C6-N8-C9-N10 -69°; hydrogen bond N8-H···O4 1.95 Å	0.003
3	C1-O2-C3-O4 0°; O2-C3-C5-C6 137°; C3-C5-C6-O7 -145°; C5-C6-N8-C9 -176°; C6-N8-C9-N10 71°; hydrogen bond N8-H···O4 2.01 Å	0.065
4	C1-O2-C3-O4 1°; O2-C3-C5-C6 -140°; C3-C5-C6-O7 159°; C5-C6-N8-C9 -174°; C6-N8-C9-N10 71°; hydrogen bond N8-H···O4 2.02 Å	0.072
5	C1-O2-C3-O4 0°; O2-C3-C5-C6 -158°; C3-C5-C6-O7 98°; C5-C6-N8-C9 19°; C6-N8-C9-N10 94°; hydrogen bond N10-H···O4 2.19 Å	0.181